Bonds broken and formed, calculated (gas phase, 298.15 K, bond dissociation enthalpies in kcal/mol, ±0.6 kcal/mol):

COc1ccc(CS(C)=O)cc1 + hydrogen fluoride (F) -> CS(=O)Cc1ccc(F)cc1 + methanol (CO): ΔH 7.2 kcal/mol
  broken: C-O in COc1ccc(CS(C)=O)cc1 102.1, F-H in hydrogen fluoride (F) 136.3
  formed: C-F in CS(=O)Cc1ccc(F)cc1 126.5, O-H in methanol (CO) 104.7

N#CC1CC(=O)OC1=O + hydrogen ([H][H]) -> O=C1CCC(=O)O1 + hydrogen cyanide (C#N): ΔH -10.2 kcal/mol
  broken: C-C in N#CC1CC(=O)OC1=O 106.6, H-H in hydrogen ([H][H]) 104.1
  formed: C-H in O=C1CCC(=O)O1 94.6, C-H in hydrogen cyanide (C#N) 126.3

O=C(O)c1cocc1-c1ccccc1 + chloromethane (CCl) -> toluene (Cc1ccccc1) + O=C(O)c1cocc1Cl: ΔH 5.5 kcal/mol
  broken: C-C in O=C(O)c1cocc1-c1ccccc1 124.7, C-Cl in chloromethane (CCl) 83.6
  formed: C-C in toluene (Cc1ccccc1) 103.0, C-Cl in O=C(O)c1cocc1Cl 99.8